Reaction energies (computed, isolated molecules, 298.15 K, ±0.04 eV)

reaction: heat of reaction (eV)
C#CCc1ccc(-c2cccs2)cc1 + C → C#C + CCc1ccc(-c2cccs2)cc1: 0.239
C#CCc1ccc(-c2cccs2)cc1 + ClCl → C#CCc1ccc(-c2cc(Cl)cs2)cc1 + Cl: -1.206
C#CCc1ccc(-c2cccs2)cc1 + ClCl → C#CC(Cl)c1ccc(-c2cccs2)cc1 + Cl: -1.143
C#CCc1ccc(-c2cccs2)cc1 + O[N+](=O)[O-] → C#CCc1ccc(-c2ccc([N+](=O)[O-])s2)cc1 + O: -1.169
C#CCc1ccc(-c2cccs2)cc1 + C → C#CC + Cc1ccc(-c2cccs2)cc1: 0.019
C#CCc1ccc(-c2cccs2)cc1 + ClCl → C#CCc1ccc(-c2cccs2)c(Cl)c1 + Cl: -1.184
C#CCc1ccc(-c2cccs2)cc1 + [H][H] → C=CCc1ccc(-c2cccs2)cc1: -1.800
C#CCc1ccc(-c2cccs2)cc1 + O[N+](=O)[O-] → C#CCc1ccc(-c2sccc2[N+](=O)[O-])cc1 + O: -1.151